Calculated vibrations of COc1cc(Cc2cc([Si](C)(C)C)no2)[nH]n1, C11H17N3O2Si (isolated molecules, harmonic)

Frequencies (harmonic, cm-1): 8, 20, 37, 66, 74, 92, 97, 140, 160, 169, 170, 179, 183, 191, 206, 212, 255, 262, 304, 347, 357, 372, 417, 487, 524, 621, 641, 661, 673, 681, 694, 707, 711, 712, 752, 772, 776, 778, 791, 818, 856, 869, 871, 881, 942, 985, 989, 1020, 1042, 1068, 1120, 1162, 1182, 1187, 1194, 1239, 1277, 1291, 1293, 1300, 1321, 1331, 1397, 1449, 1455, 1457, 1460, 1460, 1463, 1467, 1470, 1473, 1476, 1494, 1511, 1521, 1560, 1623, 1637, 3028, 3029, 3035, 3046, 3047, 3110, 3112, 3117, 3117, 3118, 3121, 3126, 3128, 3166, 3265, 3276, 3672
Zero-point energy: 714 kJ/mol
Entropy at 298.15 K (vibrations below 60 cm^-1 counted as 60): 597.7 J/(mol K)
Rotational constants (GHz): 1.062, 0.154, 0.150